# Computed effects of one substituent (isolated molecules)

## Length of the B-C bond

substituent      molecule       length of the B-C bond (Å)
dihydroxyboryl   BCB(O)O        1.543
acetamido        BCNC(C)=O      1.548
4-aminophenyl    BCc1ccc(N)cc1  1.552
cyclobutyl       BCC1CCC1       1.556
4-methylphenyl   BCc1ccc(C)cc1  1.556
methylthio       BCSC           1.557
hydroxymethyl    BCCO           1.558
formyl           BCC=O          1.559
carbamoyl        BCC(N)=O       1.562
methoxycarbonyl  BCC(=O)OC      1.563
4-pyridyl        BCc1ccncc1     1.564
isopropenyl      BCC(=C)C       1.572

## Length of the C-C bond

substituent      molecule                      length of the C-C bond (Å)
acetoxy          CC(=O)Oc1cccc(NC(=O)CO)c1     1.518
trifluoromethyl  O=C(CO)Nc1cccc(C(F)(F)F)c1    1.518
hydroxy          O=C(CO)Nc1cccc(O)c1           1.518
ethynyl          C#Cc1cccc(NC(=O)CO)c1         1.518
methylthio       CSc1cccc(NC(=O)CO)c1          1.519
phenyl           O=C(CO)Nc1cccc(-c2ccccc2)c1   1.519
methylsulfonyl   CS(=O)(=O)c1cccc(NC(=O)CO)c1  1.523
benzyl           O=C(CO)Nc1cccc(Cc2ccccc2)c1   1.523
methyl           Cc1cccc(NC(=O)CO)c1           1.523
cyclopropyl      O=C(CO)Nc1cccc(C2CC2)c1       1.523
tert-butyl       CC(C)(C)c1cccc(NC(=O)CO)c1    1.523
dimethylamino    CN(C)c1cccc(NC(=O)CO)c1       1.524

## Length of the C:N bond

substituent      molecule                length of the C:N bond (Å)
dimethylamino    CN(C)c1cc(C#N)no1       1.314
amino            N#Cc1cc(N)on1           1.314
acetoxy          CC(=O)Oc1cc(C#N)no1     1.314
hydroxymethyl    N#Cc1cc(CO)on1          1.315
aminomethyl      N#Cc1cc(CN)on1          1.315
methylthio       CSc1cc(C#N)no1          1.315
vinyl            C=Cc1cc(C#N)no1         1.315
hydroxy          N#Cc1cc(O)on1           1.316
fluoro           N#Cc1cc(F)on1           1.316
methylsulfonyl   CS(=O)(=O)c1cc(C#N)no1  1.317
methoxycarbonyl  COC(=O)c1cc(C#N)no1     1.318
formyl           N#Cc1cc(C=O)on1         1.319